Reaction energies (computed, isolated molecules, 298.15 K, from a machine-learned potential, ±0.8 kcal/mol)

reaction: type; ΔH (kcal/mol); Gibbs energy of reaction (kcal/mol)
Cc1cnc(N(C)C)nc1 + chlorine (ClCl) → Cc1cnc(N(C)C)nc1Cl + hydrogen chloride (Cl): chlorination of the aromatic ring; -32.8; -31.9
Cc1cnc(N(C)C)nc1 + nitric acid (O[N+](=O)[O-]) → Cc1cnc(N(C)C)nc1[N+](=O)[O-] + water (O): nitration of the aromatic ring with nitric acid; -28.3; -26.6
Cc1cnc(N(C)C)nc1 + chlorine (ClCl) → Cc1cnc(N(C)CCl)nc1 + hydrogen chloride (Cl): chlorination of a saturated carbon; -32.6; -31.4
Cc1cnc(N(C)C)nc1 + chlorine (ClCl) → CN(C)c1ncc(CCl)cn1 + hydrogen chloride (Cl): chlorination of a saturated carbon; -27.4; -26.8
CN(C)N1CC(C(C)(C)C)CC1=O + chlorine (ClCl) → CN(C)N1CC(C(C)(C)C)C(Cl)C1=O + hydrogen chloride (Cl): chlorination of a saturated carbon; -27.2; -26.5
CN(C)N1CC(C(C)(C)C)CC1=O + methane (C) → isobutane (CC(C)C) + CC1CC(=O)N(N(C)C)C1: exchange of groups with methane; 3.9; 1.7
CN(C)N1CC(C(C)(C)C)CC1=O + chlorine (ClCl) → CN(CCl)N1CC(C(C)(C)C)CC1=O + hydrogen chloride (Cl): chlorination of a saturated carbon; -31.3; -30.5
CN(C)N1CC(C(C)(C)C)CC1=O + methane (C) → ethane (CC) + CC(C)C1CC(=O)N(N(C)C)C1: exchange of groups with methane; 3.7; 2.3
NCc1cnnc(S)c1 + chlorine (ClCl) → NCc1cc(S)nnc1Cl + hydrogen chloride (Cl): chlorination of the aromatic ring; -29.8; -29.0
NCc1cnnc(S)c1 + methane (C) → methylamine (CN) + Cc1cnnc(S)c1: exchange of groups with methane; 4.0; 1.7
NCc1cnnc(S)c1 + chlorine (ClCl) → NC(Cl)c1cnnc(S)c1 + hydrogen chloride (Cl): chlorination of a saturated carbon; -32.5; -31.4
NCc1cnnc(S)c1 + nitric acid (O[N+](=O)[O-]) → NCc1cc(S)nnc1[N+](=O)[O-] + water (O): nitration of the aromatic ring with nitric acid; -25.5; -23.8
NCc1cnnc(S)c1 + chlorine (ClCl) → NCc1cnnc(S)c1Cl + hydrogen chloride (Cl): chlorination of the aromatic ring; -28.5; -27.5
NCc1cnnc(S)c1 + nitric acid (O[N+](=O)[O-]) → NCc1cnnc(S)c1[N+](=O)[O-] + water (O): nitration of the aromatic ring with nitric acid; -22.7; -20.5
CS(=O)(=O)C1CCN(C(F)(F)F)CC1 + chlorine (ClCl) → O=S(=O)(CCl)C1CCN(C(F)(F)F)CC1 + hydrogen chloride (Cl): chlorination of a saturated carbon; -23.3; -22.5
CS(=O)(=O)C1CCN(C(F)(F)F)CC1 + chlorine (ClCl) → CS(=O)(=O)C1(Cl)CCN(C(F)(F)F)CC1 + hydrogen chloride (Cl): chlorination of a saturated carbon; -28.5; -27.5
CC(=O)c1cccc(C(=O)CS(C)(=O)=O)c1 + methanol (CO) → COC(O)(CS(C)(=O)=O)c1cccc(C(C)=O)c1: addition of methanol to the carbonyl group; -11.8; 1.8
CC(=O)c1cccc(C(=O)CS(C)(=O)=O)c1 + methylamine (CN) → CN=C(C)c1cccc(C(=O)CS(C)(=O)=O)c1 + water (O): imine formation with methylamine; -0.5; 0.9
CC(=O)c1cccc(C(=O)CS(C)(=O)=O)c1 + chlorine (ClCl) → CC(=O)c1cccc(C(=O)C(Cl)S(C)(=O)=O)c1 + hydrogen chloride (Cl): chlorination of a saturated carbon; -22.0; -21.3
CC(=O)c1cccc(C(=O)CS(C)(=O)=O)c1 + hydrogen cyanide (C#N) → CC(=O)c1cccc(C(O)(C#N)CS(C)(=O)=O)c1: addition of hydrogen cyanide to the carbonyl group; -9.2; 2.6
CC(=O)c1cccc(C(=O)CS(C)(=O)=O)c1 + methanol (CO) → COC(C)(O)c1cccc(C(=O)CS(C)(=O)=O)c1: addition of methanol to the carbonyl group; -7.2; 6.3
CC(=O)c1cccc(C(=O)CS(C)(=O)=O)c1 + water (O) → CC(O)(O)c1cccc(C(=O)CS(C)(=O)=O)c1: hydration of the carbonyl group; -3.5; 8.5
CC(=O)c1cccc(C(=O)CS(C)(=O)=O)c1 + chlorine (ClCl) → CC(=O)c1cc(Cl)cc(C(=O)CS(C)(=O)=O)c1 + hydrogen chloride (Cl): chlorination of the aromatic ring; -28.2; -27.6
CC(=O)c1cccc(C(=O)CS(C)(=O)=O)c1 + nitric acid (O[N+](=O)[O-]) → CC(=O)c1cc(C(=O)CS(C)(=O)=O)cc([N+](=O)[O-])c1 + water (O): nitration of the aromatic ring with nitric acid; -27.2; -25.7
COC(=O)C=CC(=O)OCN(C)C + water (O) → CN(C)COC(=O)C=CC(=O)O + methanol (CO): hydrolysis of the C(=O)-O bond; 5.6; 4.0
COC(=O)C=CC(=O)OCN(C)C + hydrogen chloride (Cl) → COC(=O)CC(Cl)C(=O)OCN(C)C: addition of hydrogen chloride to the C=C bond; -11.2; -0.2
COC(=O)C=CC(=O)OCN(C)C + 1,3-butadiene (C=CC=C) → COC(=O)C1CC=CCC1C(=O)OCN(C)C: Diels-Alder reaction with 1,3-butadiene; -39.0; -23.5
COC(=O)C=CC(=O)OCN(C)C + chlorine (ClCl) → CN(C)COC(=O)C=CC(=O)OCCl + hydrogen chloride (Cl): chlorination of a saturated carbon; -27.5; -26.8
COC(=O)C=CC(=O)OCN(C)C + chlorine (ClCl) → COC(=O)C=CC(=O)OCN(C)CCl + hydrogen chloride (Cl): chlorination of a saturated carbon; -31.3; -30.8
COC(=O)C=CC(=O)OCN(C)C + bromine (BrBr) → COC(=O)C(Br)C(Br)C(=O)OCN(C)C: addition of bromine to the C=C bond; -22.0; -9.9
COC(=O)C=CC(=O)OCN(C)C + hydrogen bromide (Br) → COC(=O)C(Br)CC(=O)OCN(C)C: addition of hydrogen bromide to the C=C bond; -13.8; -2.6
COC(=O)C=CC(=O)OCN(C)C + methane (C) → C=CC(=O)OCN(C)C + methyl acetate (COC(C)=O): exchange of groups with methane; 3.6; 0.6